**Electron affinities of radicals (computed, isolated molecules, 298.15 K, ±0.5 kcal/mol)**

radical	anion	electron affinity (kcal/mol)
C=CC1CCC[C](S(C)(=O)=O)N1	C=CC1CCC[C-](S(C)(=O)=O)N1	30.3
C=CC1CCCC(S(C)(=O)=O)[N]1	C=CC1CCCC(S(C)(=O)=O)[N-]1	43.8
CSC1[CH]C(=O)N(c2ccccc2)CC1	CSC1[CH-]C(=O)N(c2ccccc2)CC1	48.5
[CH2]S(=O)(=O)C1CCCC(C=C)N1	C=CC1CCCC(S([CH2-])(=O)=O)N1	54.4
COC(=O)CC(=O)[CH]Br	COC(=O)CC(=O)[CH-]Br	55.4
COC(=O)[CH]C(=O)CBr	COC(=O)[CH-]C(=O)CBr	71.6